# Tautomers, computed (gas phase, 298.15 K, ±1.7 kJ/mol)

tautomer A: tautomer B | ΔH (A to B) (kJ/mol) | ΔG (A to B) (kJ/mol)
C=C(O)Nn1ccnn1: CC(=O)Nn1ccnn1 | -91.1 | -92.1
CC(O)=Nn1ccnn1: CC(=O)Nn1ccnn1 | 6.3 | 2.9